Bond dissociation enthalpies, calculated (gas phase, 298.15 K, ±0.5 kcal/mol):

CC(=O)NCC(=O)OCC(F)(F)F:

| bond | radicals formed | bond dissociation enthalpy (kcal/mol) |
| --- | --- | --- |
| C-F | CC(=O)NCC(=O)OC[C](F)F + fluorine atom ([F]) | 127.1 |
| N-H | CC(=O)[N]CC(=O)OCC(F)(F)F + hydrogen atom ([H]) | 108.7 |
| C-O | CC(=O)NC[C]=O + [O]CC(F)(F)F | 100.6 |
| C-H | CC(=O)NCC(=O)O[CH]C(F)(F)F + hydrogen atom ([H]) | 100.4 |
| C-H | [CH2]C(=O)NCC(=O)OCC(F)(F)F + hydrogen atom ([H]) | 98.5 |
| C-N | acetyl radical (C[C]=O) + [NH]CC(=O)OCC(F)(F)F | 96.5 |
| C-C | [CH2]OC(=O)CNC(C)=O + F[C](F)F | 95.9 |
| C-N | CC([NH])=O + [CH2]C(=O)OCC(F)(F)F | 91.5 |
| C-C | methyl radical ([CH3]) + O=[C]NCC(=O)OCC(F)(F)F | 89.5 |
| C-O | CC(=O)NCC([O])=O + [CH2]C(F)(F)F | 89.1 |
| C-C | [CH2]NC(C)=O + O=[C]OCC(F)(F)F | 88.2 |
| C-H | CC(=O)N[CH]C(=O)OCC(F)(F)F + hydrogen atom ([H]) | 83.4 |

CC(=O)NCC(=O)OCC1CC1:

| bond | radicals formed | bond dissociation enthalpy (kcal/mol) |
| --- | --- | --- |
| N-H | CC(=O)[N]CC(=O)OCC1CC1 + hydrogen atom ([H]) | 109.5 |
| C-H | CC(=O)NCC(=O)OCC1[CH]C1 + hydrogen atom ([H]) | 109.0 |
| C-H | CC(=O)NCC(=O)OC[C]1CC1 + hydrogen atom ([H]) | 107.5 |
| C-O | CC(=O)NC[C]=O + [O]CC1CC1 | 101.7 |
| C-C | [CH2]OC(=O)CNC(C)=O + [CH]1CC1 | 99.5 |
| C-H | [CH2]C(=O)NCC(=O)OCC1CC1 + hydrogen atom ([H]) | 98.5 |
| C-H | CC(=O)NCC(=O)O[CH]C1CC1 + hydrogen atom ([H]) | 97.4 |
| C-N | acetyl radical (C[C]=O) + [NH]CC(=O)OCC1CC1 | 96.8 |
| C-N | CC([NH])=O + [CH2]C(=O)OCC1CC1 | 92.4 |
| C-O | CC(=O)NCC([O])=O + [CH2]C1CC1 | 89.5 |
| C-C | methyl radical ([CH3]) + O=[C]NCC(=O)OCC1CC1 | 89.1 |
| C-C | [CH2]NC(C)=O + O=[C]OCC1CC1 | 87.2 |
| C-H | CC(=O)N[CH]C(=O)OCC1CC1 + hydrogen atom ([H]) | 84.3 |

CC(=O)NCC(=O)OCC=O:

| bond | radicals formed | bond dissociation enthalpy (kcal/mol) |
| --- | --- | --- |
| N-H | CC(=O)[N]CC(=O)OCC=O + hydrogen atom ([H]) | 110.6 |
| C-O | CC(=O)NC[C]=O + [O]CC=O | 101.4 |
| C-H | [CH2]C(=O)NCC(=O)OCC=O + hydrogen atom ([H]) | 98.5 |
| C-N | acetyl radical (C[C]=O) + [NH]CC(=O)OCC=O | 96.7 |
| C-N | CC([NH])=O + [CH2]C(=O)OCC=O | 92.0 |
| C-H | CC(=O)NCC(=O)OC[C]=O + hydrogen atom ([H]) | 89.8 |
| C-H | CC(=O)NCC(=O)O[CH]C=O + hydrogen atom ([H]) | 89.5 |
| C-C | methyl radical ([CH3]) + O=[C]NCC(=O)OCC=O | 89.3 |
| C-C | [CH2]NC(C)=O + O=[C]OCC=O | 89.0 |
| C-H | CC(=O)N[CH]C(=O)OCC=O + hydrogen atom ([H]) | 84.1 |
| C-O | CC(=O)NCC([O])=O + [CH2]C=O | 82.0 |
| C-C | [CH2]OC(=O)CNC(C)=O + formyl radical ([CH]=O) | 81.2 |

CC(=O)NCC(=O)OCCN:

| bond | radicals formed | bond dissociation enthalpy (kcal/mol) |
| --- | --- | --- |
| N-H | CC(=O)[N]CC(=O)OCCN + hydrogen atom ([H]) | 108.5 |
| C-O | CC(=O)NC[C]=O + NCC[O] | 101.8 |
| N-H | CC(=O)NCC(=O)OCC[NH] + hydrogen atom ([H]) | 101.2 |
| C-H | CC(=O)NCC(=O)O[CH]CN + hydrogen atom ([H]) | 99.7 |
| C-H | [CH2]C(=O)NCC(=O)OCCN + hydrogen atom ([H]) | 98.5 |
| C-N | acetyl radical (C[C]=O) + [NH]CC(=O)OCCN | 97.0 |
| C-O | CC(=O)NCC([O])=O + [CH2]CN | 92.9 |
| C-N | CC([NH])=O + [CH2]C(=O)OCCN | 92.5 |
| C-H | CC(=O)NCC(=O)OC[CH]N + hydrogen atom ([H]) | 91.3 |
| C-C | methyl radical ([CH3]) + NCCOC(=O)CN[C]=O | 89.3 |
| C-C | [CH2]NC(C)=O + NCCO[C]=O | 87.4 |
| C-N | [CH2]COC(=O)CNC(C)=O + amino radical ([NH2]) | 87.3 |
| C-H | CC(=O)N[CH]C(=O)OCCN + hydrogen atom ([H]) | 84.3 |
| C-C | [CH2]OC(=O)CNC(C)=O + [CH2]N | 83.7 |

CC(=O)NCC(=O)OCF:

| bond | radicals formed | bond dissociation enthalpy (kcal/mol) |
| --- | --- | --- |
| C-F | [CH2]OC(=O)CNC(C)=O + fluorine atom ([F]) | 114.9 |
| N-H | CC(=O)[N]CC(=O)OCF + hydrogen atom ([H]) | 108.8 |
| C-H | CC(=O)NCC(=O)O[CH]F + hydrogen atom ([H]) | 102.1 |
| C-H | [CH2]C(=O)NCC(=O)OCF + hydrogen atom ([H]) | 99.1 |
| C-N | acetyl radical (C[C]=O) + [NH]CC(=O)OCF | 96.7 |
| C-O | CC(=O)NC[C]=O + [O]CF | 95.7 |
| C-O | CC(=O)NCC([O])=O + [CH2]F | 95.6 |
| C-N | CC([NH])=O + [CH2]C(=O)OCF | 91.5 |
| C-C | methyl radical ([CH3]) + O=[C]NCC(=O)OCF | 89.5 |
| C-C | [CH2]NC(C)=O + O=[C]OCF | 87.1 |
| C-H | CC(=O)N[CH]C(=O)OCF + hydrogen atom ([H]) | 83.5 |

CC(=O)NCC(=O)OCN:

| bond | radicals formed | bond dissociation enthalpy (kcal/mol) |
| --- | --- | --- |
| N-H | CC(=O)[N]CC(=O)OCN + hydrogen atom ([H]) | 108.8 |
| N-H | CC(=O)NCC(=O)OC[NH] + hydrogen atom ([H]) | 103.9 |
| C-O | CC(=O)NC[C]=O + NC[O] | 101.1 |
| C-H | [CH2]C(=O)NCC(=O)OCN + hydrogen atom ([H]) | 98.5 |
| C-H | CC(=O)NCC(=O)O[CH]N + hydrogen atom ([H]) | 97.0 |
| C-N | acetyl radical (C[C]=O) + [NH]CC(=O)OCN | 96.9 |
| C-N | CC([NH])=O + [CH2]C(=O)OCN | 92.5 |
| C-N | [CH2]OC(=O)CNC(C)=O + amino radical ([NH2]) | 91.3 |
| C-O | CC(=O)NCC([O])=O + [CH2]N | 89.7 |
| C-C | methyl radical ([CH3]) + NCOC(=O)CN[C]=O | 89.2 |
| C-C | [CH2]NC(C)=O + NCO[C]=O | 86.3 |
| C-H | CC(=O)N[CH]C(=O)OCN + hydrogen atom ([H]) | 84.3 |

CC(=O)NCC(=O)OCN(C)C:

| bond | radicals formed | bond dissociation enthalpy (kcal/mol) |
| --- | --- | --- |
| N-H | CC(=O)[N]CC(=O)OCN(C)C + hydrogen atom ([H]) | 109.3 |
| C-O | CC(=O)NC[C]=O + CN(C)C[O] | 101.6 |
| C-H | [CH2]C(=O)NCC(=O)OCN(C)C + hydrogen atom ([H]) | 98.5 |
| C-N | acetyl radical (C[C]=O) + CN(C)COC(=O)C[NH] | 97.0 |
| C-H | CC(=O)NCC(=O)O[CH]N(C)C + hydrogen atom ([H]) | 96.2 |
| C-H | [CH2]N(C)COC(=O)CNC(C)=O + hydrogen atom ([H]) | 95.4 |
| C-N | CC([NH])=O + [CH2]C(=O)OCN(C)C | 92.4 |
| C-C | methyl radical ([CH3]) + CN(C)COC(=O)CN[C]=O | 89.1 |
| C-O | CC(=O)NCC([O])=O + [CH2]N(C)C | 87.9 |
| C-C | [CH2]NC(C)=O + CN(C)CO[C]=O | 85.5 |
| C-H | CC(=O)N[CH]C(=O)OCN(C)C + hydrogen atom ([H]) | 84.4 |
| C-N | [CH2]OC(=O)CNC(C)=O + C[N]C | 84.3 |
| C-N | C[N]COC(=O)CNC(C)=O + methyl radical ([CH3]) | 82.5 |

CC(=O)NCC(=O)OCOC(C)=O:

| bond | radicals formed | bond dissociation enthalpy (kcal/mol) |
| --- | --- | --- |
| N-H | CC(=O)[N]CC(=O)OCOC(C)=O + hydrogen atom ([H]) | 107.7 |
| C-H | CC(=O)NCC(=O)O[CH]OC(C)=O + hydrogen atom ([H]) | 101.1 |
| C-H | [CH2]C(=O)NCC(=O)OCOC(C)=O + hydrogen atom ([H]) | 98.4 |
| C-H | [CH2]C(=O)OCOC(=O)CNC(C)=O + hydrogen atom ([H]) | 97.1 |
| C-O | CC(=O)NC[C]=O + CC(=O)OC[O] | 96.9 |
| C-N | acetyl radical (C[C]=O) + CC(=O)OCOC(=O)C[NH] | 95.9 |
| C-O | CC(=O)NCC(=O)OC[O] + acetyl radical (C[C]=O) | 95.6 |
| C-C | CC(=O)NCC(=O)OCO[C]=O + methyl radical ([CH3]) | 95.1 |
| C-O | CC(=O)NCC([O])=O + [CH2]OC(C)=O | 91.0 |
| C-N | CC([NH])=O + [CH2]C(=O)OCOC(C)=O | 90.9 |
| C-O | [CH2]OC(=O)CNC(C)=O + CC([O])=O | 88.9 |
| C-C | methyl radical ([CH3]) + CC(=O)OCOC(=O)CN[C]=O | 88.5 |
| C-C | [CH2]NC(C)=O + CC(=O)OCO[C]=O | 86.5 |
| C-H | CC(=O)N[CH]C(=O)OCOC(C)=O + hydrogen atom ([H]) | 82.9 |